Deprotonation enthalpies (calculated, isolated molecules, 298.15 K, from a machine-learned potential, ±0.5 kcal/mol):

C=CCC(O)CC=C:

ion formed	atom	deprotonation enthalpy (kcal/mol)
C=CCC([O-])CC=C	O	369.2

C=CCC(O)CCN:

ion formed	atom	deprotonation enthalpy (kcal/mol)
C=CCC([O-])CCN	O	366.4

C=CCC(O)CCO:

ion formed	atom	deprotonation enthalpy (kcal/mol)
C=CCC([O-])CCO	O	355.7
C=CCC(O)CC[O-]	O	357.7